**Electron affinities of radicals, calculated (isolated molecules, 298.15 K, from a machine-learned potential, ±0.03 eV)**

{"radical": "CNC(=O)[CH]NC(C)=O", "anion": "CNC(=O)[CH-]NC(C)=O", "electron_affinity_ev": 1.475}
{"radical": "[CH2]C(=O)NCC(=O)NC", "anion": "[CH2-]C(=O)NCC(=O)NC", "electron_affinity_ev": 2.074}
{"radical": "CC1CC(C)N(C(=O)Nc2[nH]nc(N(C)C)c2Br)[C]1S(N)(=O)=O", "anion": "CC1CC(C)N(C(=O)Nc2[nH]nc(N(C)C)c2Br)[C-]1S(N)(=O)=O", "electron_affinity_ev": 2.608}
{"radical": "C[N]C(=O)CNC(C)=O", "anion": "C[N-]C(=O)CNC(C)=O", "electron_affinity_ev": 3.138}
{"radical": "CC1CC(C)N(C(=O)NC2=C(Br)C(N(C)C)=N[N]2)C1S(N)(=O)=O", "anion": "CC1CC(C)N(C(=O)Nc2[n-]nc(N(C)C)c2Br)C1S(N)(=O)=O", "electron_affinity_ev": 3.172}
{"radical": "[O]COCn1ccnc1C(=O)NCC(O)OC(F)(F)F", "anion": "O=C(NCC(O)OC(F)(F)F)c1nccn1COC[O-]", "electron_affinity_ev": 3.185}
{"radical": "CNC(=O)C[N]C(C)=O", "anion": "CNC(=O)C[N-]C(C)=O", "electron_affinity_ev": 3.219}
{"radical": "[C]#Cc1ccc(CC)cc1Br", "anion": "[C-]#Cc1ccc(CC)cc1Br", "electron_affinity_ev": 3.307}
{"radical": "CC1CC(C)N(C(=O)[N]c2[nH]nc(N(C)C)c2Br)C1S(N)(=O)=O", "anion": "CC1CC(C)N(C(=O)[N-]c2[nH]nc(N(C)C)c2Br)C1S(N)(=O)=O", "electron_affinity_ev": 3.512}
{"radical": "O=C([N]CC(O)OC(F)(F)F)c1nccn1COCO", "anion": "O=C([N-]CC(O)OC(F)(F)F)c1nccn1COCO", "electron_affinity_ev": 3.675}
{"radical": "CC1CC(C)N(C(=O)Nc2[nH]nc(N(C)C)c2Br)C1S([NH])(=O)=O", "anion": "CC1CC(C)N(C(=O)Nc2[nH]nc(N(C)C)c2Br)C1S([NH-])(=O)=O", "electron_affinity_ev": 4.208}